**Enthalpies of isomers (calculated, gas phase, 298.15 K)**

C11H13N5O3 (±0.013 eV)

| isomer | enthalpy above the lowest of these (eV) |
| --- | --- |
| CC(C)(C)/C(=N/O)c1nc(C#CC(N)=O)nn1C=O | 0.000 |
| CC(C)(C)/C(=N\O)c1nc(C#CC(N)=O)nn1C=O | 0.150 |

C5H9BrO (±0.007 eV)

| isomer | enthalpy above the lowest of these (eV) |
| --- | --- |
| CC[C@@H](O)/C=C\Br | 0.000 |
| CC[C@@H](O)/C=C/Br | 0.003 |

C9H11NO (±0.009 eV)

| isomer | enthalpy above the lowest of these (eV) |
| --- | --- |
| C=CC/C=C/O[C@@H](C#N)C=C | 0.000 |
| C=CC/C=C\O[C@@H](C#N)C=C | 0.040 |

C5H10N4OS (±0.02 eV)

| isomer | enthalpy above the lowest of these (eV) |
| --- | --- |
| COc1sc(CNN)nc1N | 0.000 |
| CN(C)c1oc(S)nc1NN | 0.228 |
| CN(CNO)Cc1cnsn1 | 0.562 |
| CC(C)(C)N(O)c1nnns1 | 1.040 |

C14H23F3O (±0.012 eV)

| isomer | enthalpy above the lowest of these (eV) |
| --- | --- |
| FC(F)(F)O[C@@H]1CCCCC[C@H]2CCCCC[C@@H]21 | 0.000 |
| FC(F)(F)O[C@@H]1CCCCC[C@@H]2CCCCC[C@@H]21 | 0.006 |
| FC(F)(F)O[C@@H]1CCCCC[C@H]2CCCCC[C@H]21 | 0.030 |
| FC(F)(F)O[C@@H]1CCCCC[C@@H]2CCCCC[C@H]21 | 0.077 |

C10H21BFN5O3S (±0.013 eV)

| isomer | enthalpy above the lowest of these (eV) |
| --- | --- |
| CC(=O)N(CN1CC[C@@H]2[C@@H](NN)N[C@@H](F)SC[C@H]21)B(O)O | 0.000 |
| CC(=O)N(CN1CC[C@@H]2[C@@H](NN)N[C@@H](F)SC[C@@H]21)B(O)O | 0.068 |
| CC(=O)N(CN1CC[C@@H]2[C@@H](NN)N[C@H](F)SC[C@H]21)B(O)O | 0.117 |
| CC(=O)N(CN1CC[C@@H]2[C@@H](NN)N[C@H](F)SC[C@@H]21)B(O)O | 0.186 |

C11H18N2O (±0.01 eV)

| isomer | enthalpy above the lowest of these (eV) |
| --- | --- |
| N#C[C@@H]1[C@@H](CN)C[C@]2(O)CCCC[C@@H]12 | 0.000 |
| N#C[C@@H]1[C@@H](CN)C[C@@]2(O)CCCC[C@@H]12 | 0.161 |
| N#C[C@@H]1[C@@H](CN)C[C@@]2(O)CCCC[C@H]12 | 0.181 |
| N#C[C@@H]1[C@@H](CN)C[C@]2(O)CCCC[C@H]12 | 0.265 |

C5H11NOSi (±0.008 eV)

| isomer | enthalpy above the lowest of these (eV) |
| --- | --- |
| CC(=O)N[C@@H]1C[C@@H]1[SiH3] | 0.000 |
| CC(=O)N[C@@H]1C[C@H]1[SiH3] | 0.004 |